Geometry, calculated (isolated molecules, Å, at the energy minimum):

C=C(C)[C@@H]1CC[C@@H](C#CC)C1=O, C11H14O

26
C=C(C)[C@@H]1CC[C@@H](C#CC)C1=O C11H14O
H 0.8526 -0.6789 4.1113
C -1.7110 1.6888 -2.6140
C 0.2438 -2.6374 2.5187
C 0.4443 -1.0188 0.6684
H -3.6887 1.7423 -3.3311
H -0.0237 -3.4091 1.8100
H 1.8438 0.1131 2.8867
H -2.4569 1.5724 -4.5820
C 0.8557 -0.3019 3.0913
H 0.0744 -1.8789 0.0982
H 0.2832 -2.9114 3.5637
O -1.6054 0.2826 0.8994
H 2.0181 0.8266 -1.6977
C 1.7424 -0.5391 0.0085
H 0.4158 1.8842 -0.2185
H 0.9265 -0.5254 -1.9966
C 0.5059 -1.3911 2.1208
C -2.6902 2.0525 -3.6334
H 0.1349 0.5143 3.0255
C -0.5474 0.1061 0.3585
H 2.2632 0.1593 0.6668
C -0.9106 1.3940 -1.7614
C 1.2593 0.1925 -1.2455
H 2.4204 -1.3608 -0.2097
H -2.7014 3.1293 -3.7907
C 0.0512 0.9950 -0.7473

Rotational constants (GHz): 2.079, 0.468, 0.428

C=C(C)[C@@H]1CC[C@H]([C@@H]2CO2)C1=O, C10H14O2

26
C=C(C)[C@@H]1CC[C@H]([C@@H]2CO2)C1=O C10H14O2
C -0.8766 0.9221 1.1341
C 0.7797 1.2011 3.1361
H -1.3392 0.4459 -1.7596
C -1.2098 -0.2570 0.2128
O -1.8582 -1.2166 0.5471
H 0.3919 -2.5047 -0.1428
H 0.9533 0.9265 4.1683
H -0.7895 2.6031 -0.2100
H 1.0862 -3.0585 -1.6709
H -0.2492 -2.5128 -3.5498
H 0.9202 2.2471 2.8949
H 1.7580 -1.6509 -0.8438
C -0.5694 -1.6084 -3.0511
C 0.5229 1.0043 -0.8466
C -0.1100 0.3831 2.3195
H 0.8133 1.5641 -1.7329
H 0.6565 2.4571 0.7816
H -0.5665 -0.4871 2.7795
C -0.1207 -1.2962 -1.8339
O 1.3102 0.2831 2.1728
C -0.5627 -0.0344 -1.1521
H -1.2687 -0.9705 -3.5745
C 0.8341 -2.1781 -1.0844
C -0.0980 1.8903 0.2411
H 1.4077 0.5124 -0.4440
H -1.8152 1.3350 1.5085

Rotational constants (GHz): 1.730, 0.631, 0.620

C=C(C)[C@@H]1CC[C@H](C=O)C1=O, C9H12O2

23
C=C(C)[C@@H]1CC[C@H](C=O)C1=O C9H12O2
C -0.4271 1.0317 -0.6152
H -1.8347 -0.0084 0.5379
H 0.7216 -1.5019 -0.1850
H -0.4516 0.5806 3.8315
H -0.8585 -2.1994 0.1648
H -0.9211 0.8975 -2.6977
C 1.1354 0.5009 -2.4205
O 1.8903 -0.4236 -2.5876
H -0.2061 -1.7839 -2.4073
C -0.1250 0.2430 1.7763
C -0.8875 0.3816 2.8623
H -1.9648 0.3041 2.8063
H 1.7140 1.1560 1.1622
H 1.8554 -0.5616 1.5149
C -0.7433 -0.0309 0.4362
H -1.7938 -1.2068 -1.8793
H 1.7025 0.5965 2.8363
C -0.3535 -1.3381 -0.2658
C 1.3694 0.3633 1.8279
C -0.7184 -1.0989 -1.7365
O -0.2604 2.2089 -0.4234
C -0.3079 0.3458 -1.9831
H 1.4651 1.5436 -2.5556

Rotational constants (GHz): 1.850, 0.790, 0.763